Bond dissociation enthalpy by substituent (computed, gas phase, 298.15 K, ±3 kJ/mol)

{"substituent": "2-thienyl", "molecule": "O=C(CCc1ccccc1)C(=O)Cc1cccs1", "product": "O=[C]C(=O)CCc1ccccc1 + [CH2]c1cccs1", "bond_dissociation_enthalpy_kj_per_mol": 293.2}
{"substituent": "dimethylamino", "molecule": "CN(C)CC(=O)C(=O)CCc1ccccc1", "product": "[CH2]N(C)C + O=[C]C(=O)CCc1ccccc1", "bond_dissociation_enthalpy_kj_per_mol": 311.8}
{"substituent": "acetamido", "molecule": "CC(=O)NCC(=O)C(=O)CCc1ccccc1", "product": "[CH2]NC(C)=O + O=[C]C(=O)CCc1ccccc1", "bond_dissociation_enthalpy_kj_per_mol": 329.8}
{"substituent": "H", "molecule": "CC(=O)C(=O)CCc1ccccc1", "product": "[CH3] + O=[C]C(=O)CCc1ccccc1", "bond_dissociation_enthalpy_kj_per_mol": 354.8}
{"substituent": "aminomethyl", "molecule": "NCCC(=O)C(=O)CCc1ccccc1", "product": "[CH2]CN + O=[C]C(=O)CCc1ccccc1", "bond_dissociation_enthalpy_kj_per_mol": 359.1}